Conformers, calculated (gas phase, atoms numbered as in the SMILES, hydrogens last, ±0.4 kJ/mol)

C[C@](c1ccnc2oncc12)([C@H]1CNCC[C@@H]1C(=O)O)[N+](=O)[O-]

{"conformer": "1", "shape": "C1-C2-C3-C4 -1°; C1-C2-C12-C13 -69°; C16-C17-C18-O19 123°; C17-C18-O20-H39 -180°; C1-C2-N21-O22 169°; C2 on C12 equatorial; C18 on C17 equatorial", "relative_energy_kj_per_mol": 0.00}
{"conformer": "2", "shape": "C1-C2-C3-C4 -104°; C1-C2-C12-C13 -170°; C16-C17-C18-O19 -80°; C17-C18-O20-H39 -175°; C1-C2-N21-O22 38°; C2 on C12 equatorial; C18 on C17 equatorial", "relative_energy_kj_per_mol": 9.02}
{"conformer": "3", "shape": "C1-C2-C3-C4 160°; C1-C2-C12-C13 -50°; C16-C17-C18-O19 -77°; C17-C18-O20-H39 -177°; C1-C2-N21-O22 -43°", "relative_energy_kj_per_mol": 12.45}
{"conformer": "4", "shape": "C1-C2-C3-C4 -81°; C1-C2-C12-C13 167°; C16-C17-C18-O19 109°; C17-C18-O20-H39 3°; C1-C2-N21-O22 -173°; hydrogen bond O20-H···N14 1.76 Å", "relative_energy_kj_per_mol": 14.31}
{"conformer": "5", "shape": "C1-C2-C3-C4 -13°; C1-C2-C12-C13 -50°; C16-C17-C18-O19 0°; C17-C18-O20-H39 -177°; C1-C2-N21-O22 -41°; C2 on C12 axial; C18 on C17 axial", "relative_energy_kj_per_mol": 15.14}

C[C@](c1ccnc2oncc12)([C@@H]1CNCC[C@@H]1C(=O)O)[N+](=O)[O-]

{"conformer": "1", "shape": "C1-C2-C3-C4 -15°; C1-C2-C12-C13 78°; C16-C17-C18-O19 -47°; C17-C18-O20-H39 177°; C1-C2-N21-O22 141°; C2 on C12 axial; C18 on C17 equatorial", "relative_energy_kj_per_mol": 0.00}
{"conformer": "2", "shape": "C1-C2-C3-C4 -114°; C1-C2-C12-C13 42°; C16-C17-C18-O19 -92°; C17-C18-O20-H39 -177°; C1-C2-N21-O22 -165°; C2 on C12 equatorial; C18 on C17 axial", "relative_energy_kj_per_mol": 0.70}
{"conformer": "3", "shape": "C1-C2-C3-C4 152°; C1-C2-C12-C13 77°; C16-C17-C18-O19 -47°; C17-C18-O20-H39 177°; C1-C2-N21-O22 -37°; C2 on C12 axial; C18 on C17 equatorial", "relative_energy_kj_per_mol": 1.23}
{"conformer": "4", "shape": "C1-C2-C3-C4 151°; C1-C2-C12-C13 75°; C16-C17-C18-O19 124°; C17-C18-O20-H39 -178°; C1-C2-N21-O22 -34°; C2 on C12 axial; C18 on C17 equatorial", "relative_energy_kj_per_mol": 7.60}
{"conformer": "5", "shape": "C1-C2-C3-C4 -98°; C1-C2-C12-C13 -47°; C16-C17-C18-O19 -85°; C17-C18-O20-H39 -178°; C1-C2-N21-O22 -155°; C2 on C12 equatorial; C18 on C17 axial", "relative_energy_kj_per_mol": 8.06}

C[C@H](c1ccncc1)[C@H](c1ncsc1O)S(C)(=O)=O

{"conformer": "1", "shape": "C1-C2-C3-C4 140°; C1-C2-C9-C10 64°; C2-C9-C10-N11 105°; S13-C14-O15-H30 154°; C2-C9-S16-C17 -165°; hydrogen bond O15-H···O18 1.73 Å", "relative_energy_kj_per_mol": 0.00}
{"conformer": "2", "shape": "C1-C2-C3-C4 118°; C1-C2-C9-C10 -49°; C2-C9-C10-N11 122°; S13-C14-O15-H30 145°; C2-C9-S16-C17 176°; hydrogen bond O15-H···O18 1.76 Å", "relative_energy_kj_per_mol": 1.70}
{"conformer": "3", "shape": "C1-C2-C3-C4 -34°; C1-C2-C9-C10 -144°; C2-C9-C10-N11 -24°; S13-C14-O15-H30 -141°; C2-C9-S16-C17 79°; hydrogen bond O15-H···O19 1.76 Å", "relative_energy_kj_per_mol": 3.86}
{"conformer": "4", "shape": "C1-C2-C3-C4 -29°; C1-C2-C9-C10 68°; C2-C9-C10-N11 -28°; S13-C14-O15-H30 -139°; C2-C9-S16-C17 88°; hydrogen bond O15-H···O18 1.82 Å", "relative_energy_kj_per_mol": 4.47}
{"conformer": "5", "shape": "C1-C2-C3-C4 -64°; C1-C2-C9-C10 -61°; C2-C9-C10-N11 -26°; S13-C14-O15-H30 -133°; C2-C9-S16-C17 66°; hydrogen bond O15-H···O19 1.83 Å", "relative_energy_kj_per_mol": 6.82}